Calculated vibrations (isolated molecules, harmonic)

COC(=O)[C@H]1CC[C@]2(C#N)CCC[C@H]12, C11H15NO2

Harmonic vibrations (cm^-1): 13, 44, 102, 117, 147, 154, 175, 192, 224, 279, 303, 341, 365, 404, 491, 508, 521, 573, 593, 620, 690, 770, 787, 841, 868, 885, 912, 933, 950, 981, 984, 991, 1007, 1049, 1062, 1079, 1097, 1129, 1163, 1178, 1186, 1201, 1211, 1226, 1240, 1255, 1279, 1293, 1305, 1330, 1334, 1334, 1350, 1359, 1372, 1418, 1480, 1492, 1493, 1496, 1500, 1507, 1509, 1514, 1794, 2281, 3038, 3041, 3044, 3051, 3052, 3057, 3067, 3099, 3107, 3111, 3115, 3118, 3123, 3150, 3181
Zero-point energy: 155.3 kcal/mol
Entropy at 298.15 K (vibrations below 60 cm^-1 counted as 60): 473.5 J/(mol K)
Rotational constants (GHz): 1.222, 0.451, 0.410

COC(=O)[C@H]1CC[C@]2(C#N)CCC[C@@H]12, C11H15NO2

Harmonic vibrations (cm^-1): 17, 63, 94, 100, 122, 147, 166, 186, 219, 253, 305, 319, 370, 410, 490, 515, 543, 579, 629, 660, 711, 714, 775, 794, 847, 858, 882, 907, 925, 975, 992, 1007, 1017, 1033, 1078, 1082, 1129, 1157, 1170, 1183, 1187, 1215, 1221, 1227, 1246, 1249, 1260, 1283, 1305, 1314, 1327, 1336, 1342, 1358, 1377, 1416, 1479, 1491, 1496, 1496, 1504, 1509, 1512, 1520, 1794, 2276, 3000, 3056, 3058, 3064, 3066, 3072, 3082, 3084, 3109, 3118, 3125, 3135, 3137, 3148, 3177
Zero-point energy: 155.2 kcal/mol
Entropy at 298.15 K (vibrations below 60 cm^-1 counted as 60): 476.6 J/(mol K)
Rotational constants (GHz): 1.069, 0.616, 0.539

COC(=O)[C@H]1CC[C@@]2(C#N)CCC[C@H]12, C11H15NO2

Harmonic vibrations (cm^-1): 14, 50, 88, 98, 126, 147, 158, 201, 210, 238, 287, 321, 360, 395, 440, 498, 544, 605, 630, 704, 712, 717, 765, 805, 806, 872, 899, 923, 941, 977, 993, 1009, 1014, 1049, 1072, 1090, 1135, 1151, 1163, 1176, 1186, 1208, 1220, 1227, 1249, 1257, 1269, 1292, 1300, 1319, 1332, 1335, 1341, 1363, 1389, 1421, 1480, 1489, 1492, 1497, 1502, 1508, 1508, 1519, 1789, 2278, 3011, 3060, 3063, 3063, 3065, 3076, 3079, 3092, 3108, 3120, 3122, 3132, 3138, 3148, 3181
Zero-point energy: 155.3 kcal/mol
Entropy at 298.15 K (vibrations below 60 cm^-1 counted as 60): 480.5 J/(mol K)
Rotational constants (GHz): 1.201, 0.474, 0.436

COC(=O)[C@H]1CC[C@@]2(C#N)CCC[C@@H]12, C11H15NO2

Harmonic vibrations (cm^-1): 35, 51, 88, 113, 156, 157, 171, 194, 212, 290, 323, 333, 360, 425, 476, 522, 540, 554, 570, 609, 714, 736, 796, 840, 867, 886, 908, 938, 946, 961, 987, 991, 1017, 1036, 1066, 1082, 1104, 1132, 1151, 1182, 1185, 1211, 1213, 1226, 1247, 1257, 1273, 1296, 1309, 1322, 1329, 1343, 1352, 1370, 1376, 1404, 1480, 1492, 1496, 1497, 1501, 1508, 1509, 1518, 1791, 2279, 3036, 3044, 3050, 3054, 3057, 3065, 3066, 3099, 3111, 3112, 3115, 3120, 3124, 3147, 3181
Zero-point energy: 155.4 kcal/mol
Entropy at 298.15 K (vibrations below 60 cm^-1 counted as 60): 474.0 J/(mol K)
Rotational constants (GHz): 1.275, 0.454, 0.434

C#C[C@H]1CCCCC[C@]1(O)S(=O)(=O)Nc1cccc2ccccc12, C19H21NO3S

Harmonic vibrations (cm^-1): 25, 30, 35, 49, 96, 110, 113, 136, 153, 176, 192, 201, 225, 246, 264, 266, 285, 303, 310, 324, 347, 371, 397, 411, 416, 439, 455, 468, 473, 491, 505, 518, 520, 552, 571, 597, 623, 631, 639, 660, 666, 717, 743, 760, 789, 799, 806, 815, 817, 850, 863, 876, 880, 904, 918, 927, 956, 972, 973, 990, 999, 1014, 1025, 1039, 1066, 1083, 1094, 1108, 1125, 1143, 1161, 1167, 1184, 1188, 1191, 1208, 1231, 1242, 1272, 1275, 1284, 1293, 1320, 1332, 1344, 1367, 1377, 1385, 1391, 1394, 1403, 1407, 1413, 1430, 1431, 1447, 1483, 1488, 1491, 1494, 1500, 1504, 1507, 1556, 1627, 1642, 1675, 2166, 3017, 3036, 3038, 3041, 3052, 3060, 3068, 3081, 3087, 3099, 3116, 3177, 3181, 3182, 3195, 3201, 3207, 3227, 3460, 3602, 3789
Zero-point energy: 230.9 kcal/mol
Entropy at 298.15 K (vibrations below 60 cm^-1 counted as 60): 626.1 J/(mol K)
Rotational constants (GHz): 0.388, 0.161, 0.152